Reaction enthalpies from bond strengths (calculated, gas phase, 298.15 K, bond dissociation enthalpies in kJ/mol, from a machine-learned potential, ±3 kJ/mol)

O=C(O)CC(=O)Nc1cccc(CO)c1 + N (ammonia) -> Nc1cccc(CO)c1 + NC(=O)CC(=O)O
Broken: C-N in O=C(O)CC(=O)Nc1cccc(CO)c1 473, N-H in N (ammonia) 449
Formed: C-N in Nc1cccc(CO)c1 436, N-H in NC(=O)CC(=O)O 479
ΔH = 922 - 915 = 7 kJ/mol

O=CCC(=O)Nc1cccc(-c2ccccc2)c1 + F (hydrogen fluoride) -> O=CCF + O=CNc1cccc(-c2ccccc2)c1
Broken: C-C in O=CCC(=O)Nc1cccc(-c2ccccc2)c1 339, F-H in F (hydrogen fluoride) 570
Formed: C-F in O=CCF 428, C-H in O=CNc1cccc(-c2ccccc2)c1 393
ΔH = 909 - 821 = 88 kJ/mol

O=CCC(=O)Nc1cccc(C2CC2)c1 + C (methane) -> CC(=O)CC=O + Nc1cccc(C2CC2)c1
Broken: C-N in O=CCC(=O)Nc1cccc(C2CC2)c1 361, C-H in C (methane) 438
Formed: C-C in CC(=O)CC=O 356, N-H in Nc1cccc(C2CC2)c1 379
ΔH = 799 - 735 = 64 kJ/mol

O=CCC(=O)Nc1cccc(CO)c1 + N (ammonia) -> NCC(=O)Nc1cccc(CO)c1 + C=O (formaldehyde)
Broken: C-C in O=CCC(=O)Nc1cccc(CO)c1 335, N-H in N (ammonia) 449
Formed: C-N in NCC(=O)Nc1cccc(CO)c1 354, C-H in C=O (formaldehyde) 368
ΔH = 784 - 722 = 62 kJ/mol

O=Cc1cccc(NC(=O)CO)c1 + S (hydrogen sulfide) -> OCS + O=CNc1cccc(C=O)c1
Broken: C-C in O=Cc1cccc(NC(=O)CO)c1 359, S-H in S (hydrogen sulfide) 380
Formed: C-S in OCS 305, C-H in O=CNc1cccc(C=O)c1 394
ΔH = 739 - 699 = 40 kJ/mol